# Calculated conformers (gas phase, atoms numbered as in the SMILES, hydrogens last, machine-learned potential, ±0.4 kJ/mol)

## O=C(O)Cc1cc(=O)c2ccccc2o1

{"conformer": "1", "shape": "O1-C2-O3-H16 1°; O1-C2-C4-C5 10°; C2-C4-C5-C6 -109°", "relative_energy_kj_per_mol": 0.00}
{"conformer": "2", "shape": "O1-C2-O3-H16 -1°; O1-C2-C4-C5 139°; C2-C4-C5-C6 121°", "relative_energy_kj_per_mol": 1.16}
{"conformer": "3", "shape": "O1-C2-O3-H16 1°; O1-C2-C4-C5 -133°; C2-C4-C5-C6 -122°", "relative_energy_kj_per_mol": 1.18}
{"conformer": "4", "shape": "O1-C2-O3-H16 178°; O1-C2-C4-C5 -137°; C2-C4-C5-C6 112°", "relative_energy_kj_per_mol": 14.58}

## CS(=O)(=O)N1CCO[C@@H](C2CC2)C1

{"conformer": "1", "shape": "C1-S2-N5-C6 -71°; O8-C9-C10-C11 -152°; S2 on N5 equatorial; C10 on C9 equatorial", "relative_energy_kj_per_mol": 0.00}
{"conformer": "2", "shape": "C1-S2-N5-C6 85°; O8-C9-C10-C11 -154°; S2 on N5 equatorial; C10 on C9 equatorial", "relative_energy_kj_per_mol": 7.40}
{"conformer": "3", "shape": "C1-S2-N5-C6 -91°; O8-C9-C10-C11 39°; S2 on N5 axial; C10 on C9 equatorial", "relative_energy_kj_per_mol": 8.23}
{"conformer": "4", "shape": "C1-S2-N5-C6 -71°; O8-C9-C10-C11 75°; S2 on N5 equatorial; C10 on C9 equatorial", "relative_energy_kj_per_mol": 8.82}
{"conformer": "5", "shape": "C1-S2-N5-C6 79°; O8-C9-C10-C11 -84°; S2 on N5 axial; C10 on C9 equatorial", "relative_energy_kj_per_mol": 9.74}

## OCc1cnccc1O

{"conformer": "1", "shape": "H10-O1-C2-C3 175°; O1-C2-C3-C4 138°; C7-C8-O9-H16 -164°; hydrogen bond O9-H···O1 1.87 Å", "relative_energy_kj_per_mol": 0.00}
{"conformer": "2", "shape": "H10-O1-C2-C3 64°; O1-C2-C3-C4 118°; C7-C8-O9-H16 1°", "relative_energy_kj_per_mol": 9.39}
{"conformer": "3", "shape": "H10-O1-C2-C3 -180°; O1-C2-C3-C4 1°; C7-C8-O9-H16 -1°", "relative_energy_kj_per_mol": 15.40}

16
OCc1cnccc1O conformer 1, 0.00 kJ/mol
O 1.10 0.55 2.17
C 1.52 -0.06 0.94
C 0.42 0.04 -0.06
C 0.69 0.37 -1.38
N -0.21 0.39 -2.37
C -1.47 0.08 -2.02
C -1.86 -0.24 -0.73
C -0.91 -0.25 0.27
O -1.28 -0.57 1.53
H 1.78 0.41 2.83
H 2.42 0.43 0.56
H 1.76 -1.11 1.13
H 1.71 0.62 -1.67
H -2.19 0.09 -2.82
H -2.89 -0.47 -0.50
H -0.58 -0.28 2.13

16
OCc1cnccc1O conformer 2, 9.39 kJ/mol
O 2.34 -0.77 1.08
C 1.07 -0.42 1.59
C 0.02 -0.29 0.52
C -1.10 -1.11 0.48
N -2.06 -1.04 -0.45
C -1.91 -0.12 -1.40
C -0.83 0.75 -1.47
C 0.15 0.66 -0.49
O 1.25 1.46 -0.46
H 2.63 -0.04 0.52
H 0.78 -1.21 2.28
H 1.12 0.52 2.16
H -1.23 -1.87 1.24
H -2.69 -0.07 -2.15
H -0.76 1.48 -2.27
H 1.22 2.07 -1.19

16
OCc1cnccc1O conformer 3, 15.40 kJ/mol
O 2.46 1.28 0.32
C 1.84 0.01 0.19
C 0.37 0.20 0.04
C -0.24 1.44 0.01
N -1.56 1.65 -0.12
C -2.32 0.56 -0.23
C -1.83 -0.74 -0.22
C -0.46 -0.92 -0.08
O 0.13 -2.14 -0.05
H 3.40 1.14 0.41
H 2.23 -0.53 -0.67
H 2.04 -0.61 1.08
H 0.38 2.33 0.10
H -3.39 0.73 -0.34
H -2.50 -1.58 -0.31
H -0.55 -2.82 -0.13

## CC(=O)N/C=C(/O)CCN

{"conformer": "1", "shape": "C1-C2-N4-C5 174°; C2-N4-C5-C6 164°; C5-C6-O7-H16 0°; C5-C6-C8-C9 89°; C6-C8-C9-N10 -61°; hydrogen bond N4-H···N10 2.23 Å", "relative_energy_kj_per_mol": 0.00}
{"conformer": "2", "shape": "C1-C2-N4-C5 -10°; C2-N4-C5-C6 123°; C5-C6-O7-H16 170°; C5-C6-C8-C9 -135°; C6-C8-C9-N10 -67°; hydrogen bond O7-H···N10 1.84 Å", "relative_energy_kj_per_mol": 3.91}
{"conformer": "3", "shape": "C1-C2-N4-C5 -174°; C2-N4-C5-C6 -164°; C5-C6-O7-H16 -163°; C5-C6-C8-C9 129°; C6-C8-C9-N10 66°; hydrogen bond O7-H···N10 1.87 Å", "relative_energy_kj_per_mol": 4.60}
{"conformer": "4", "shape": "C1-C2-N4-C5 -176°; C2-N4-C5-C6 -174°; C5-C6-O7-H16 5°; C5-C6-C8-C9 22°; C6-C8-C9-N10 -79°; hydrogen bond N4-H···N10 1.91 Å", "relative_energy_kj_per_mol": 4.86}
{"conformer": "5", "shape": "C1-C2-N4-C5 175°; C2-N4-C5-C6 163°; C5-C6-O7-H16 149°; C5-C6-C8-C9 91°; C6-C8-C9-N10 -61°; hydrogen bond N4-H···N10 2.27 Å", "relative_energy_kj_per_mol": 8.04}

## O=C(Cc1ccc(Cl)cc1)NCS

{"conformer": "1", "shape": "O1-C2-C3-C4 168°; C2-C3-C4-C5 100°; O1-C2-N11-C12 -8°; C2-N11-C12-S13 -74°; N11-C12-S13-H23 70°", "relative_energy_kj_per_mol": 0.00}
{"conformer": "2", "shape": "O1-C2-C3-C4 -108°; C2-C3-C4-C5 62°; O1-C2-N11-C12 11°; C2-N11-C12-S13 74°; N11-C12-S13-H23 -70°", "relative_energy_kj_per_mol": 3.37}
{"conformer": "3", "shape": "O1-C2-C3-C4 -87°; C2-C3-C4-C5 62°; O1-C2-N11-C12 11°; C2-N11-C12-S13 74°; N11-C12-S13-H23 -69°", "relative_energy_kj_per_mol": 3.60}
{"conformer": "4", "shape": "O1-C2-C3-C4 82°; C2-C3-C4-C5 -60°; O1-C2-N11-C12 -10°; C2-N11-C12-S13 -76°; N11-C12-S13-H23 69°", "relative_energy_kj_per_mol": 3.71}

## C=CCC(=O)CC(N)=O

{"conformer": "1", "shape": "C1-C2-C3-C4 113°; C2-C3-C4-O5 94°; C3-C4-C6-C7 158°; C4-C6-C7-N8 28°; C6-C7-N8-H17 -176°; hydrogen bond N8-H···O5 1.97 Å", "relative_energy_kj_per_mol": 0.00}
{"conformer": "2", "shape": "C1-C2-C3-C4 111°; C2-C3-C4-O5 99°; C3-C4-C6-C7 147°; C4-C6-C7-N8 36°; C6-C7-N8-H17 -175°; hydrogen bond N8-H···O5 1.99 Å", "relative_energy_kj_per_mol": 0.00}
{"conformer": "3", "shape": "C1-C2-C3-C4 131°; C2-C3-C4-O5 12°; C3-C4-C6-C7 -147°; C4-C6-C7-N8 -36°; C6-C7-N8-H17 17°; hydrogen bond N8-H···O5 1.99 Å", "relative_energy_kj_per_mol": 0.03}
{"conformer": "4", "shape": "C1-C2-C3-C4 115°; C2-C3-C4-O5 -114°; C3-C4-C6-C7 -111°; C4-C6-C7-N8 -55°; C6-C7-N8-H17 16°; hydrogen bond N8-H···O5 2.17 Å", "relative_energy_kj_per_mol": 1.41}
{"conformer": "5", "shape": "C1-C2-C3-C4 111°; C2-C3-C4-O5 -126°; C3-C4-C6-C7 151°; C4-C6-C7-N8 37°; C6-C7-N8-H17 -19°; hydrogen bond N8-H···O5 1.98 Å", "relative_energy_kj_per_mol": 1.99}

18
C=CCC(=O)CC(N)=O conformer 1, 0.00 kJ/mol
C 1.02 -1.95 -1.88
C -0.15 -1.36 -1.65
C -0.87 -1.40 -0.33
C -0.89 -0.00 0.26
O -1.83 0.74 0.07
C 0.33 0.37 1.06
C 0.69 1.83 1.28
N -0.33 2.71 1.27
O 1.85 2.14 1.50
H 1.51 -2.53 -1.11
H 1.50 -1.89 -2.84
H -0.63 -0.79 -2.44
H -0.36 -2.08 0.34
H -1.90 -1.71 -0.47
H 1.21 -0.12 0.64
H 0.19 -0.07 2.06
H -0.10 3.69 1.35
H -1.22 2.42 0.89

18
C=CCC(=O)CC(N)=O conformer 2, 0.00 kJ/mol
C -1.48 1.76 1.62
C -1.53 0.46 1.34
C -1.71 -0.10 -0.04
C -0.42 -0.77 -0.47
O -0.29 -1.98 -0.39
C 0.67 0.15 -0.98
C 2.12 -0.22 -0.71
N 2.42 -1.54 -0.76
O 2.94 0.65 -0.54
H -1.33 2.11 2.63
H -1.60 2.51 0.84
H -1.41 -0.27 2.13
H -2.50 -0.84 -0.06
H -1.95 0.71 -0.74
H 0.54 0.20 -2.07
H 0.52 1.16 -0.60
H 3.35 -1.80 -0.51
H 1.66 -2.21 -0.70

18
C=CCC(=O)CC(N)=O conformer 3, 0.03 kJ/mol
C -1.86 -2.30 -1.86
C -1.43 -1.79 -0.70
C -0.08 -1.19 -0.52
C -0.09 0.16 0.15
O -1.09 0.61 0.68
C 1.22 0.92 0.09
C 1.58 1.84 1.25
N 0.56 2.51 1.82
O 2.75 1.98 1.56
H -1.23 -2.29 -2.74
H -2.84 -2.73 -1.95
H -2.08 -1.80 0.16
H 0.55 -1.83 0.12
H 0.45 -1.11 -1.47
H 1.16 1.55 -0.81
H 2.05 0.24 -0.06
H -0.38 2.19 1.65
H 0.78 3.06 2.63

18
C=CCC(=O)CC(N)=O conformer 4, 1.41 kJ/mol
C -0.66 -0.82 2.60
C 0.21 -0.33 1.73
C 0.92 -1.18 0.71
C 0.50 -0.76 -0.69
O -0.13 -1.50 -1.42
C 0.86 0.65 -1.12
C -0.37 1.54 -1.27
N -1.32 1.05 -2.11
O -0.45 2.61 -0.70
H -0.90 -1.87 2.63
H -1.16 -0.17 3.31
H 0.43 0.73 1.72
H 0.68 -2.23 0.84
H 2.00 -1.04 0.79
H 1.53 1.13 -0.42
H 1.34 0.57 -2.09
H -1.29 0.08 -2.37
H -2.19 1.54 -2.15